**Calculated tautomers (gas phase, 298.15 K, ±0.5 kcal/mol)**

tautomer A	tautomer B	ΔH (A to B) (kcal/mol)	ΔG (A to B) (kcal/mol)	B at equilibrium (%)
CS(=O)(=O)C1CCCC(C(N)=O)N1	CS(=O)(=O)C1CCCC(=C(N)O)N1	20.9	20.9	<1
CS(=O)(=O)C1CCCC(C(N)=O)N1	CS(=O)(=O)C1CCCC(C(=N)O)N1	11.8	12.1	<1
COc1nc2ccc(N(C)C)cc2[nH]1	COc1nc2cc(N(C)C)ccc2[nH]1	-0.2	0.0	49
NC(CO)C(=O)NCBr	NC(=CO)C(O)NCBr	22.2	21.5	<1
NC(CO)C(=O)NCBr	NC(CO)C(O)=NCBr	12.6	12.9	<1
NC(CO)C(=O)NCBr	N=C(CO)C(O)NCBr	21.5	21.1	<1
NC(CO)C(=O)NCBr	NC(C=O)C(O)NCBr	19.3	19.0	<1
C#Cc1cccc(NC(=O)CC#N)c1	C#Cc1cccc(N=C(O)CC#N)c1	12.6	13.0	<1
C#Cc1cccc(NC(=O)CC#N)c1	C#Cc1cccc(NC(O)=CC#N)c1	15.0	15.3	<1
COC(=O)CC(=O)CC(C)(C)C	COC(O)=CC(=O)CC(C)(C)C	6.5	7.6	<1
COC(=O)CC(=O)CC(C)(C)C	COC(=O)C=C(O)CC(C)(C)C	-3.1	-2.3	98
COC(=O)CC(=O)CC(C)(C)C	COC(=O)CC(O)=CC(C)(C)C	8.3	8.7	<1
COC(=O)CC(=O)CC(C)(C)C	COC(O)=CC(O)=CC(C)(C)C	31.2	31.1	<1
COC(=O)C(O)C(O)C=O	COC(O)C(=O)C(O)C=O	15.9	15.9	<1
COC(=O)C(O)C(O)C=O	COC(O)C(=O)C(O)=CO	15.3	16.0	<1
COC(=O)C(O)C(O)C=O	COC(O)=C(O)C(=O)CO	9.7	9.9	<1
COC(=O)C(O)C(O)C=O	COC(=O)C(O)=C(O)CO	2.2	2.3	2